# Calculated effects of one substituent (isolated molecules, 298.15 K, ±2 kJ/mol)

## Addition of bromine to the C=C bond with BrBr

| substituent | molecule | product | reaction enthalpy (kJ/mol) |
| --- | --- | --- | --- |
| cyclopropyl | C=CC(OC(=O)CC1CC1)C(N)=O | NC(=O)C(OC(=O)CC1CC1)C(Br)CBr | -128.3 |
| mercapto | C=CC(OC(=O)CS)C(N)=O | NC(=O)C(OC(=O)CS)C(Br)CBr | -126.2 |
| H | C=CC(OC(C)=O)C(N)=O | CC(=O)OC(C(N)=O)C(Br)CBr | -123.3 |
| 4-chlorophenyl | C=CC(OC(=O)Cc1ccc(Cl)cc1)C(N)=O | NC(=O)C(OC(=O)Cc1ccc(Cl)cc1)C(Br)CBr | -122.8 |
| 4-aminophenyl | C=CC(OC(=O)Cc1ccc(N)cc1)C(N)=O | NC(=O)C(OC(=O)Cc1ccc(N)cc1)C(Br)CBr | -116.9 |
| methylsulfonyl | C=CC(OC(=O)CS(C)(=O)=O)C(N)=O | CS(=O)(=O)CC(=O)OC(C(N)=O)C(Br)CBr | -115.3 |
| methylthio | C=CC(OC(=O)CSC)C(N)=O | CSCC(=O)OC(C(N)=O)C(Br)CBr | -111.0 |
| methoxycarbonyl | C=CC(OC(=O)CC(=O)OC)C(N)=O | COC(=O)CC(=O)OC(C(N)=O)C(Br)CBr | -103.9 |

## Bond dissociation enthalpy

| substituent | molecule | product | bond dissociation enthalpy (kJ/mol) |
| --- | --- | --- | --- |
| amino | Nc1ccc(C2CC2)nc1 | Nc1c[c]c(C2CC2)nc1 + [H] | 464.1 |
| acetamido | CC(=O)Nc1ccc(C2CC2)nc1 | CC(=O)Nc1c[c]c(C2CC2)nc1 + [H] | 467.3 |
| trifluoromethyl | FC(F)(F)c1ccc(C2CC2)nc1 | FC(F)(F)c1c[c]c(C2CC2)nc1 + [H] | 467.5 |
| benzyl | c1ccc(Cc2ccc(C3CC3)nc2)cc1 | [c]1cc(Cc2ccccc2)cnc1C1CC1 + [H] | 471.5 |
| bromo | Brc1ccc(C2CC2)nc1 | Brc1c[c]c(C2CC2)nc1 + [H] | 472.1 |
| ethynyl | C#Cc1ccc(C2CC2)nc1 | C#Cc1c[c]c(C2CC2)nc1 + [H] | 473.0 |
| cyano | N#Cc1ccc(C2CC2)nc1 | N#Cc1c[c]c(C2CC2)nc1 + [H] | 475.2 |
| nitro | O=[N+]([O-])c1ccc(C2CC2)nc1 | O=[N+]([O-])c1c[c]c(C2CC2)nc1 + [H] | 475.4 |

| substituent | molecule | product | bond dissociation enthalpy (kJ/mol) |
| --- | --- | --- | --- |
| isopropyl | CCNC(=O)NCC(C)C | CC[NH] + CC(C)CN[C]=O | 388.7 |
| methyl | CCNC(=O)NCC | CC[NH] + CCN[C]=O | 389.7 |
| amino | CCNC(=O)NCN | CC[NH] + NCN[C]=O | 392.7 |
| methoxycarbonyl | CCNC(=O)NCC(=O)OC | CC[NH] + COC(=O)CN[C]=O | 395.8 |
| carboxy | CCNC(=O)NCC(=O)O | CC[NH] + O=[C]NCC(=O)O | 396.8 |
| hydroxymethyl | CCNC(=O)NCCO | CC[NH] + O=[C]NCCO | 397.1 |
| fluoro | CCNC(=O)NCF | CC[NH] + O=[C]NCF | 401.0 |
| methylsulfonyl | CCNC(=O)NCS(C)(=O)=O | CC[NH] + CS(=O)(=O)CN[C]=O | 406.5 |